Geometry, computed (isolated molecules, Å, at the energy minimum)

48
C16H28FN3
C -0.764 1.105 3.100
H 3.282 1.427 0.873
C -1.548 -2.473 -1.829
H -2.767 -0.891 -0.972
C 1.402 0.606 0.992
H -0.295 -5.625 -3.985
C 1.974 2.596 -0.213
C 0.116 1.458 0.732
H 2.352 2.806 -1.214
H 0.804 -1.674 -2.886
H 2.234 -1.292 0.449
C 0.154 -4.256 -2.455
C -1.667 2.965 1.718
H 0.595 -1.402 1.106
C 1.251 -0.818 0.455
H -1.767 -1.766 0.182
H 1.126 -4.705 -2.276
F -0.989 0.450 -2.116
H -1.196 1.611 3.964
H -1.842 1.052 0.208
H 2.280 3.414 0.443
H -2.539 2.339 1.522
C -0.622 -4.773 -3.407
H 0.112 0.557 3.448
H -1.618 -2.090 -2.850
C 0.637 3.103 2.588
H -0.098 -3.384 -0.552
H -1.495 3.617 0.863
H 0.796 3.938 1.909
C -0.744 -0.250 -0.884
H 0.235 2.172 -1.166
N -0.937 0.611 0.224
H -1.596 -4.365 -3.637
C -1.789 -1.355 -0.829
N 2.477 1.302 0.277
H 1.884 -2.359 -1.686
H 1.612 0.565 2.060
C 0.702 -0.727 -0.960
N 0.531 2.485 -0.252
H -1.490 0.383 2.727
C -0.414 2.141 2.030
C 0.876 -1.968 -1.836
H -2.319 -3.237 -1.713
H 0.287 3.504 3.540
H 1.267 0.074 -1.442
C -0.165 -3.065 -1.601
H -1.917 3.584 2.580
H 1.593 2.611 2.771

Structure: C=C[C@@H]1CC[C@@]2(F)N[C@]3(C(C)(C)C)NCN[C@@H]3C[C@H]2C1

48
C16H28FN3
C 0.127 -1.462 1.034
C 1.601 1.488 -2.637
H 0.193 1.350 3.168
H -0.046 4.755 -3.739
C 1.980 0.670 -1.413
H 0.889 1.222 1.559
H -1.091 4.000 -5.064
H -0.864 1.233 1.775
H 1.337 0.800 -3.443
C 0.111 -0.643 2.381
C -0.376 2.681 -3.582
H -0.975 -4.375 0.607
H -0.778 0.017 -2.315
H -1.077 -2.098 3.495
H -1.923 0.402 0.407
H -2.548 -0.458 -0.987
H 1.490 -2.024 3.342
C 0.074 0.876 2.193
C 0.411 2.422 -2.335
C -1.652 -0.290 -0.389
C 1.415 -0.962 3.128
H 2.301 -0.663 2.563
C -0.513 3.874 -4.160
H 0.796 3.379 -1.977
H -0.750 -2.135 -0.725
C 0.879 -0.329 -1.073
H 2.895 0.102 -1.581
C -0.536 0.294 -1.287
H -2.007 -0.687 2.930
H 1.436 -0.403 4.065
H -1.486 2.220 -1.306
H -0.894 -0.534 4.275
H -0.853 1.815 -4.034
N 1.154 -0.950 0.165
H 0.907 -3.281 0.663
H -1.345 -3.916 2.271
H 2.143 1.329 -0.557
F 0.978 -1.331 -2.104
H 2.034 -0.705 0.580
C -1.042 -1.025 3.312
N 0.316 -2.896 1.388
C -0.474 1.819 -1.225
H -2.443 -2.107 1.608
H 2.448 2.074 -2.991
N -1.993 -2.543 0.816
H -0.098 2.126 -0.249
C -1.128 -1.592 0.147
C -1.024 -3.537 1.302

Structure: C=C[C@@H]1CC[C@@]2(F)N[C@]3(C(C)(C)C)NCN[C@H]3C[C@H]2C1

26
C9H11NO5
C -0.609 2.342 0.975
C -0.458 0.407 2.239
H 0.626 -3.193 -1.413
O 2.410 -0.735 -0.694
O -0.756 -0.388 3.093
O -2.048 0.649 -2.546
C 1.576 -2.953 -0.935
N -0.925 1.706 2.158
H -2.955 0.321 -2.494
C -0.189 1.248 -1.226
H 0.366 -1.914 1.320
H -0.536 -1.322 -0.038
H 1.284 1.967 0.101
H 2.391 -3.073 -1.641
O -2.258 0.399 -0.331
O -1.020 3.421 0.630
C 0.336 1.437 0.192
C -1.594 0.724 -1.284
H 1.515 0.270 1.551
H -1.616 2.069 2.794
C 0.524 0.202 1.096
H -0.186 2.211 -1.737
H 0.463 0.590 -1.800
H 1.702 -3.650 -0.106
C 1.553 -1.544 -0.408
C 0.402 -1.189 0.504

Structure: CC(=O)C[C@@H]1C(=O)NC(=O)[C@@H]1CC(=O)O

20
C7H8ClN3O
H 2.473 0.894 2.265
H 1.143 -2.009 -1.922
C -2.060 0.835 0.608
C 0.222 0.688 0.870
C 0.317 -1.527 -2.427
C -0.942 0.059 0.407
H -1.847 -1.801 -0.045
N -2.054 2.041 1.189
H 3.362 0.011 0.989
H -0.087 -1.862 0.129
N 0.226 1.883 1.444
O 1.373 0.038 0.720
H -1.572 -0.629 -2.276
Cl -3.609 0.284 0.098
N -0.916 2.542 1.596
C -0.757 -1.120 -1.755
C 2.552 0.700 1.199
C -0.917 -1.280 -0.268
H 0.395 -1.388 -3.496
H 2.697 1.640 0.675

Structure: C=CCc1c(Cl)nnnc1OC

27
C11H15N
H -0.406 3.447 -1.216
N -0.858 0.658 2.368
C 0.029 -1.749 -0.056
H -1.216 -2.661 1.326
H -0.547 -2.185 -0.865
C 0.341 1.474 -0.838
C 1.176 -0.881 -0.493
H -1.622 -1.061 3.404
H 1.697 -0.467 0.368
H 0.458 -2.355 3.131
C 0.701 0.242 -1.383
C -0.136 2.495 -1.653
C -0.350 -2.020 1.197
C 0.259 -1.511 2.468
H -1.285 0.408 1.484
C -0.263 2.296 -3.023
H -1.487 1.304 2.824
H 0.005 0.911 -4.641
H 1.892 -1.493 -1.047
C 0.095 1.072 -3.576
H -0.239 -0.246 4.133
C 0.574 0.053 -2.759
H 0.858 -0.897 -3.194
H 0.429 1.626 0.231
H 1.205 -1.006 2.284
C -0.680 -0.543 3.181
H -0.633 3.090 -3.657

Structure: NCC/C=C\Cc1ccccc1

21
C10H8O3
C -1.457 -1.062 0.722
C 0.539 -0.132 -3.855
O 1.482 1.670 3.339
O 0.852 0.464 -1.537
C 0.424 0.831 3.365
H -2.295 -1.743 0.668
H -1.544 -0.822 2.855
C 0.310 0.208 -0.312
H -1.574 -1.608 -2.330
C -0.767 -0.676 -0.431
C -0.868 -0.964 -1.836
C -1.042 -0.551 1.938
C 0.747 0.734 0.886
H 1.634 1.924 4.257
H -0.100 -0.743 -4.487
H 1.583 1.413 0.945
C 0.046 0.335 2.023
O -0.133 0.536 4.393
C 0.118 -0.260 -2.442
H 1.571 -0.457 -3.978
H 0.473 0.904 -4.183

Structure: Cc1cc2ccc(C(=O)O)cc2o1